# Isomers, computed (gas phase, 298.15 K)

## C9H16 (±0.8 kJ/mol)

isomer: enthalpy above the lowest of these (kJ/mol)
C1CC[C@H]2CCC[C@@H]2C1: 0.0
C1CC[C@@H]2CCC[C@@H]2C1: 3.4

## C11H8N4O (±3 kJ/mol)

N#Cc1ccc(-c2cc(C(N)=O)n[nH]2)cc1: 0.0
CC(=O)c1cc2c(ccc3nc[nH]c32)nn1: 53.9
C#Cc1ccc(/N=N/c2cncnc2C)o1: 380.3

## C7H14F3N3O (±1 kJ/mol)

CO[C@H]1CCC[C@@H](NNC(F)(F)F)N1: 0.0
CO[C@H]1CCC[C@H](NNC(F)(F)F)N1: 3.5

## C14H21F3N4O2S (±1.4 kJ/mol)

CN(c1cc(S)nnn1)[C@H]1CCCCC[C@@]1(CCO)OC(F)(F)F: 0.0
CN(c1cc(S)nnn1)[C@H]1CCCCC[C@]1(CCO)OC(F)(F)F: 5.9

## C9H8F2N6OS (±1.2 kJ/mol)

O/N=C(\CSc1cccnn1)n1ncc(C(F)F)n1: 0.0
O/N=C(/CSc1cccnn1)n1ncc(C(F)F)n1: 0.1

## C15H11N3O3 (±4 kJ/mol)

C#CC(=O)c1ccc(CNc2nccc(C(=O)O)n2)cc1: 0.0
N#COCc1cn(C#N)c(CO)c1C(=O)c1ccccc1: 104.7
O=C(Cc1ccc(/C=N/O)cc1)c1ccc2nonc2c1: 275.9

## C13H13N5O2S (±1.3 kJ/mol)

CSc1cnccc1/N=C(/NN)c1cccc(C(=O)O)n1: 0.0
CSc1cnccc1/N=C(\NN)c1cccc(C(=O)O)n1: 0.3

## C13H12N2O2 (±3 kJ/mol)

CC(=O)Nc1cccc2ccc(C(N)=O)cc12: 0.0
N#CC[C@H]1C(=O)NC(=O)[C@@H]1Cc1ccccc1: 46.6
CC(=O)Oc1ncc(Cc2ccccc2)cn1: 116.8
C=C(C(C)=O)c1ccc(C#N)cc1NC(C)=O: 154.5
CC(=O)C[C@](O)(C#N)Cc1ccc(C#N)cc1: 178.5
CC#C[C@H]1C(=O)NC(=O)[C@@H]1c1ccc(N)cc1: 188.3
C[C@H](Oc1ccccc1)C(=O)c1cnccn1: 224.1
C=CC/C=N/OC(=O)Cc1ccc(C#N)cc1: 358.9